Effects of one substituent (computed, isolated molecules, 298.15 K, from a machine-learned potential, ±0.5 kcal/mol)

**Bond dissociation enthalpy**

| substituent | molecule | product | bond dissociation enthalpy (kcal/mol) |
| --- | --- | --- | --- |
| methoxy | COCOC(=O)CC(C)C | COC[O] + CC(C)C[C]=O | 96.3 |
| chloro | CC(C)CC(=O)OCCl | CC(C)C[C]=O + [O]CCl | 96.7 |
| methylthio | CSCOC(=O)CC(C)C | CSC[O] + CC(C)C[C]=O | 96.7 |
| tert-butyl | CC(C)CC(=O)OCC(C)(C)C | CC(C)C[C]=O + CC(C)(C)C[O] | 99.5 |
| mercapto | CC(C)CC(=O)OCS | CC(C)C[C]=O + [O]CS | 99.5 |
| trifluoromethyl | CC(C)CC(=O)OCC(F)(F)F | CC(C)C[C]=O + [O]CC(F)(F)F | 100.1 |
| acetamido | CC(=O)NCOC(=O)CC(C)C | CC(=O)NC[O] + CC(C)C[C]=O | 101.1 |
| carboxy | CC(C)CC(=O)OCC(=O)O | CC(C)C[C]=O + [O]CC(=O)O | 101.4 |

| substituent | molecule | product | bond dissociation enthalpy (kcal/mol) |
| --- | --- | --- | --- |
| tert-butyl | CC(C)(C)c1nccc(C#N)n1 | CC(C)(C)c1n[c]cc(C#N)n1 + [H] | 106.5 |
| methyl | Cc1nccc(C#N)n1 | Cc1n[c]cc(C#N)n1 + [H] | 106.9 |
| vinyl | C=Cc1nccc(C#N)n1 | C=Cc1n[c]cc(C#N)n1 + [H] | 107.0 |
| ethyl | CCc1nccc(C#N)n1 | CCc1n[c]cc(C#N)n1 + [H] | 107.0 |
| acetamido | CC(=O)Nc1nccc(C#N)n1 | CC(=O)Nc1n[c]cc(C#N)n1 + [H] | 107.7 |
| carboxy | N#Cc1ccnc(C(=O)O)n1 | N#Cc1c[c]nc(C(=O)O)n1 + [H] | 108.3 |
| bromo | N#Cc1ccnc(Br)n1 | N#Cc1c[c]nc(Br)n1 + [H] | 108.4 |
| acetoxy | CC(=O)Oc1nccc(C#N)n1 | CC(=O)Oc1n[c]cc(C#N)n1 + [H] | 108.5 |

**Deprotonation enthalpy**

| substituent | molecule | product | deprotonation enthalpy (kcal/mol) |
| --- | --- | --- | --- |
| cyano | COCNc1cccc(C#N)c1 | COC[N-]c1cccc(C#N)c1 | 349.1 |
| methylsulfonyl | COCNc1cccc(S(C)(=O)=O)c1 | COC[N-]c1cccc(S(C)(=O)=O)c1 | 349.4 |
| carbamoyl | COCNc1cccc(C(N)=O)c1 | COC[N-]c1cccc(C(N)=O)c1 | 354.1 |
| carboxy | COCNc1cccc(C(=O)O)c1 | COC[N-]c1cccc(C(=O)O)c1 | 354.8 |
| mercapto | COCNc1cccc(S)c1 | COC[N-]c1cccc(S)c1 | 356.3 |
| hydroxy | COCNc1cccc(O)c1 | COC[N-]c1cccc(O)c1 | 358.7 |
| vinyl | C=Cc1cccc(NCOC)c1 | C=Cc1cccc([N-]COC)c1 | 358.8 |
| ethyl | CCc1cccc(NCOC)c1 | CCc1cccc([N-]COC)c1 | 360.9 |